Bonds broken and formed (computed, isolated molecules, 298.15 K, bond dissociation enthalpies in kcal/mol, ±0.5 kcal/mol)

NC(=O)c1cnc(Cl)nc1 + hydrogen, [H][H] -> O=Cc1cnc(Cl)nc1 + ammonia, N; broken C-N in NC(=O)c1cnc(Cl)nc1 99.3, H-H in hydrogen, [H][H] 104.1; formed C-H in O=Cc1cnc(Cl)nc1 91.1, N-H in ammonia, N 107.2; ΔH 203.4 - 198.3 = 5.1 kcal/mol

NC(=O)c1cnc(F)nc1 + chloromethane, CCl -> fluoromethane, CF + NC(=O)c1cnc(Cl)nc1; broken F-C in NC(=O)c1cnc(F)nc1 129.7, C-Cl in chloromethane, CCl 83.6; formed F-C in fluoromethane, CF 110.3, C-Cl in NC(=O)c1cnc(Cl)nc1 93.6; ΔH 213.3 - 203.9 = 9.4 kcal/mol

NC(=O)c1cnc(S)nc1 + chloromethane, CCl -> Cc1cnc(S)nc1 + NC(=O)Cl; broken C-C in NC(=O)c1cnc(S)nc1 102.0, C-Cl in chloromethane, CCl 83.6; formed C-C in Cc1cnc(S)nc1 106.0, C-Cl in NC(=O)Cl 84.4; ΔH 185.6 - 190.4 = -4.8 kcal/mol